**Computed bond strengths (gas phase, 298.15 K, some bonds left out, machine-learned potential, ±0.02 eV)**

C=CC(OC=CCC(C)=O)S(C)(=O)=O

bond,radicals formed,bond dissociation enthalpy (eV)
C-H,[CH]=CC(OC=CCC(C)=O)S(C)(=O)=O + hydrogen atom ([H]),4.897
C-H,C=CC(OC=[C]CC(C)=O)S(C)(=O)=O + hydrogen atom ([H]),4.867
C-H,C=[C]C(OC=CCC(C)=O)S(C)(=O)=O + hydrogen atom ([H]),4.843
C-H,C=CC(O[C]=CCC(C)=O)S(C)(=O)=O + hydrogen atom ([H]),4.794
C-H,[CH2]S(=O)(=O)C(C=C)OC=CCC(C)=O + hydrogen atom ([H]),4.531
C-C,vinyl radical ([CH]=C) + CC(=O)CC=CO[CH]S(C)(=O)=O,4.387
C-C,[CH]=COC(C=C)S(C)(=O)=O + [CH2]C(C)=O,4.349
C-H,[CH2]C(=O)CC=COC(C=C)S(C)(=O)=O + hydrogen atom ([H]),4.194
C-C,C=CC(OC=CC[C]=O)S(C)(=O)=O + methyl radical ([CH3]),3.745
C-H,C=C[C](OC=CCC(C)=O)S(C)(=O)=O + hydrogen atom ([H]),3.725
C-H,C=CC(OC=C[CH]C(C)=O)S(C)(=O)=O + hydrogen atom ([H]),3.524
C-S,C=CC(OC=CCC(C)=O)[S](=O)=O + methyl radical ([CH3]),3.170
C-C,[CH2]C=COC(C=C)S(C)(=O)=O + acetyl radical (C[C]=O),3.021
C-S,C=C[CH]OC=CCC(C)=O + C[S](=O)=O,2.370
C-O,C=C[CH]S(C)(=O)=O + CC(=O)CC=C[O],2.162

CC(=O)OCOCOCC(C)C

bond,radicals formed,bond dissociation enthalpy (eV)
C-H,[CH2]C(C)COCOCOC(C)=O + hydrogen atom ([H]),4.409
C-H,[CH2]C(=O)OCOCOCC(C)C + hydrogen atom ([H]),4.361
C-H,CC(=O)O[CH]OCOCC(C)C + hydrogen atom ([H]),4.309
C-H,CC(=O)OCO[CH]OCC(C)C + hydrogen atom ([H]),4.287
C-H,C[C](C)COCOCOC(C)=O + hydrogen atom ([H]),4.250
C-O,acetyl radical (C[C]=O) + CC(C)COCOC[O],4.181
C-H,CC(=O)OCOCO[CH]C(C)C + hydrogen atom ([H]),4.177
C-C,methyl radical ([CH3]) + CC(C)COCOCO[C]=O,4.091
C-C,C[CH]COCOCOC(C)=O + methyl radical ([CH3]),3.898
C-O,[CH2]OCOC(C)=O + CC(C)C[O],3.872
C-O,CC([O])=O + [CH2]OCOCC(C)C,3.870
C-O,[CH2]OC(C)=O + CC(C)COC[O],3.807
C-O,CC(=O)OC[O] + [CH2]OCC(C)C,3.778
C-C,[CH2]OCOCOC(C)=O + isopropyl radical (C[CH]C),3.774
C-O,CC(=O)OCOC[O] + [CH2]C(C)C,3.721

C=Cc1cccc(C(=O)COC)c1

bond,radicals formed,bond dissociation enthalpy (eV)
C-C,vinyl radical ([CH]=C) + COCC(=O)c1c[c]ccc1,5.034
C-H,C=Cc1c[c]cc(C(=O)COC)c1 + hydrogen atom ([H]),4.890
C-H,C=Cc1[c]ccc(C(=O)COC)c1 + hydrogen atom ([H]),4.870
C-H,C=Cc1cc[c]c(C(=O)COC)c1 + hydrogen atom ([H]),4.869
C-H,C=Cc1[c]c(C(=O)COC)ccc1 + hydrogen atom ([H]),4.827
C-H,[CH]=Cc1cccc(C(=O)COC)c1 + hydrogen atom ([H]),4.813
C-H,C=[C]c1cccc(C(=O)COC)c1 + hydrogen atom ([H]),4.496
C-C,C=Cc1c[c]ccc1 + COC[C]=O,4.212
C-H,[CH2]OCC(=O)c1cccc(C=C)c1 + hydrogen atom ([H]),4.204
C-H,C=Cc1cccc(C(=O)[CH]OC)c1 + hydrogen atom ([H]),3.684
C-O,C=Cc1cccc(C(=O)C[O])c1 + methyl radical ([CH3]),3.621
C-C,C=Cc1cccc([C]=O)c1 + [CH2]OC,3.407
C-O,[CH2]C(=O)c1cccc(C=C)c1 + methoxy radical (C[O]),3.368

OC(CF)C(O)CCl

bond,radicals formed,bond dissociation enthalpy (eV)
C-F,[CH2]C(O)C(O)CCl + fluorine atom ([F]),4.919
O-H,[O]C(CF)C(O)CCl + hydrogen atom ([H]),4.725
O-H,[O]C(CCl)C(O)CF + hydrogen atom ([H]),4.724
C-H,OC([CH]F)C(O)CCl + hydrogen atom ([H]),4.387
C-H,OC([CH]Cl)C(O)CF + hydrogen atom ([H]),4.309
C-O,hydroxyl radical ([OH]) + OC([CH]CF)CCl,4.267
C-O,OC([CH]CCl)CF + hydroxyl radical ([OH]),4.189
C-H,O[C](CCl)C(O)CF + hydrogen atom ([H]),4.074
C-H,O[C](CF)C(O)CCl + hydrogen atom ([H]),4.020
C-C,O[CH]C(O)CCl + [CH2]F,3.824
C-C,O[CH]C(O)CF + [CH2]Cl,3.713
C-Cl,[CH2]C(O)C(O)CF + chlorine atom ([Cl]),3.702
C-C,O[CH]CF + O[CH]CCl,3.606

CSC(=O)CCCl

bond,radicals formed,bond dissociation enthalpy (eV)
C-H,CSC(=O)C[CH]Cl + hydrogen atom ([H]),4.271
C-H,[CH2]SC(=O)CCCl + hydrogen atom ([H]),4.156
C-H,CSC(=O)[CH]CCl + hydrogen atom ([H]),4.064
C-Cl,[CH2]CC(=O)SC + chlorine atom ([Cl]),3.656
C-C,[CH2]C(=O)SC + [CH2]Cl,3.603
C-C,CS[C]=O + [CH2]CCl,3.554
C-S,methyl radical ([CH3]) + O=C([S])CCCl,3.392
C-S,C[S] + O=[C]CCCl,3.271

CC(C)(C)CC(=O)c1cccc(F)c1

bond,radicals formed,bond dissociation enthalpy (eV)
C-F,CC(C)(C)CC(=O)c1c[c]ccc1 + fluorine atom ([F]),5.474
C-H,CC(C)(C)CC(=O)c1cc[c]c(F)c1 + hydrogen atom ([H]),5.003
C-H,CC(C)(C)CC(=O)c1[c]c(F)ccc1 + hydrogen atom ([H]),4.944
C-H,CC(C)(C)CC(=O)c1c[c]cc(F)c1 + hydrogen atom ([H]),4.903
C-H,CC(C)(C)CC(=O)c1[c]ccc(F)c1 + hydrogen atom ([H]),4.875
C-H,[CH2]C(C)(C)CC(=O)c1cccc(F)c1 + hydrogen atom ([H]),4.436
C-C,CC(C)(C)C[C]=O + Fc1c[c]ccc1,4.183
C-H,CC(C)(C)[CH]C(=O)c1cccc(F)c1 + hydrogen atom ([H]),4.002
C-C,methyl radical ([CH3]) + C[C](C)CC(=O)c1cccc(F)c1,3.728
C-C,[CH2]C(C)(C)C + O=[C]c1cccc(F)c1,3.652
C-C,tert-butyl radical (C[C](C)C) + [CH2]C(=O)c1cccc(F)c1,3.492

CS(=O)(=O)CC(O)CS(C)(=O)=O

bond,radicals formed,bond dissociation enthalpy (eV)
O-H,CS(=O)(=O)CC([O])CS(C)(=O)=O + hydrogen atom ([H]),4.794
C-H,[CH2]S(=O)(=O)CC(O)CS(C)(=O)=O + hydrogen atom ([H]),4.531
C-H,CS(=O)(=O)[CH]C(O)CS(C)(=O)=O + hydrogen atom ([H]),4.416
C-O,CS(=O)(=O)C[CH]CS(C)(=O)=O + hydroxyl radical ([OH]),4.122
C-H,CS(=O)(=O)C[C](O)CS(C)(=O)=O + hydrogen atom ([H]),3.854
C-C,[CH2]S(C)(=O)=O + CS(=O)(=O)C[CH]O,3.804
C-S,C[S](=O)=O + [CH2]C(O)CS(C)(=O)=O,3.201
C-S,methyl radical ([CH3]) + CS(=O)(=O)CC(O)C[S](=O)=O,3.174

O=C(O)NC1CO1

bond,radicals formed,bond dissociation enthalpy (eV)
O-H,[O]C(=O)NC1CO1 + hydrogen atom ([H]),4.816
C-O,O=[C]NC1CO1 + hydroxyl radical ([OH]),4.773
N-H,O=C(O)[N]C1CO1 + hydrogen atom ([H]),4.678
C-N,[NH]C(=O)O + [CH]1CO1,4.536
C-H,O=C(O)N[C]1CO1 + hydrogen atom ([H]),4.486
C-H,O=C(O)NC1[CH]O1 + hydrogen atom ([H]),4.428
C-N,O=[C]O + [NH]C1CO1,4.243